Calculated conformers (gas phase, atoms numbered as in the SMILES, hydrogens last, from a machine-learned potential, ±0.4 kJ/mol)

CS(=O)(=O)CC(=O)[C@H](O)C(F)(F)F:

conformer: shape | relative energy (kJ/mol)
1: C1-S2-C5-C6 -71°; S2-C5-C6-O7 84°; C5-C6-C8-O9 23°; C6-C8-O9-H20 54°; C6-C8-C10-F11 179°; hydrogen bond O9-H···O3 1.92 Å | 0.00
2: C1-S2-C5-C6 68°; S2-C5-C6-O7 -87°; C5-C6-C8-O9 -167°; C6-C8-O9-H20 -15°; C6-C8-C10-F11 55°; hydrogen bond O9-H···O7 2.02 Å | 2.10
3: C1-S2-C5-C6 60°; S2-C5-C6-O7 -93°; C5-C6-C8-O9 -12°; C6-C8-O9-H20 -57°; C6-C8-C10-F11 53°; hydrogen bond O9-H···O4 1.88 Å | 4.62
4: C1-S2-C5-C6 165°; S2-C5-C6-O7 89°; C5-C6-C8-O9 19°; C6-C8-O9-H20 56°; C6-C8-C10-F11 178°; hydrogen bond O9-H···O4 1.87 Å | 11.68

COC(=O)[C@H](F)Cc1ccc(N)cc1:

1: C1-O2-C3-O4 -3°; O2-C3-C5-F6 8°; C3-C5-C7-C8 55°; C5-C7-C8-C9 81°; C10-C11-N12-H23 27° | 0.00
2: C1-O2-C3-O4 4°; O2-C3-C5-F6 -133°; C3-C5-C7-C8 -59°; C5-C7-C8-C9 -84°; C10-C11-N12-H23 27° | 2.41
3: C1-O2-C3-O4 3°; O2-C3-C5-F6 -177°; C3-C5-C7-C8 48°; C5-C7-C8-C9 -105°; C10-C11-N12-H23 -157° | 3.18
4: C1-O2-C3-O4 0°; O2-C3-C5-F6 12°; C3-C5-C7-C8 -173°; C5-C7-C8-C9 -85°; C10-C11-N12-H23 -156° | 4.44
5: C1-O2-C3-O4 1°; O2-C3-C5-F6 -161°; C3-C5-C7-C8 -175°; C5-C7-C8-C9 -78°; C10-C11-N12-H23 -26° | 4.95

C=CCN(C)C(=O)CCl:

1: C1-C2-C3-N4 -6°; C2-C3-N4-C5 -86°; C3-N4-C6-O7 -175°; N4-C6-C8-Cl9 77° | 0.00
2: C1-C2-C3-N4 116°; C2-C3-N4-C5 -81°; C3-N4-C6-O7 -2°; N4-C6-C8-Cl9 -64° | 2.33
3: C1-C2-C3-N4 -116°; C2-C3-N4-C5 78°; C3-N4-C6-O7 -6°; N4-C6-C8-Cl9 -75° | 2.43
4: C1-C2-C3-N4 -10°; C2-C3-N4-C5 -79°; C3-N4-C6-O7 6°; N4-C6-C8-Cl9 71° | 2.81
5: C1-C2-C3-N4 118°; C2-C3-N4-C5 -65°; C3-N4-C6-O7 -175°; N4-C6-C8-Cl9 -72° | 3.32

19
C=CCN(C)C(=O)CCl conformer 1, 0.00 kJ/mol
C -0.8374 -0.0636 2.0460
C -0.1484 0.9742 1.5776
C 0.5897 0.9955 0.2674
N 0.6139 -0.2775 -0.4210
C 1.6743 -1.1965 -0.0523
C -0.3511 -0.6898 -1.2817
O -0.3709 -1.7990 -1.7900
C -1.4603 0.2980 -1.6016
Cl -0.8937 1.5418 -2.7521
H -1.3497 -0.0084 2.9947
H -0.9003 -0.9934 1.4957
H -0.0970 1.8920 2.1524
H 0.1743 1.7645 -0.3833
H 1.6263 1.2910 0.4442
H 2.6387 -0.8082 -0.3809
H 1.6949 -1.3258 1.0298
H 1.4865 -2.1507 -0.5314
H -1.8382 0.8114 -0.7224
H -2.2515 -0.2553 -2.0911

19
C=CCN(C)C(=O)CCl conformer 2, 2.33 kJ/mol
C 1.3090 1.9223 1.9981
C 1.0108 1.6077 0.7391
C 1.2921 0.2698 0.1270
N 0.0580 -0.4094 -0.2518
C -0.6393 -1.0975 0.8151
C -0.3912 -0.2458 -1.5183
O 0.1768 0.4658 -2.3339
C -1.6576 -0.9751 -1.9329
Cl -1.4616 -2.7483 -1.8841
H 1.0866 2.8981 2.4046
H 1.7965 1.2101 2.6521
H 0.5243 2.3277 0.0914
H 1.8906 0.3808 -0.7741
H 1.8243 -0.3672 0.8352
H -1.6356 -1.3923 0.5088
H -0.7220 -0.4317 1.6749
H -0.0950 -1.9944 1.1130
H -2.5072 -0.7224 -1.3043
H -1.8593 -0.6980 -2.9597

19
C=CCN(C)C(=O)CCl conformer 3, 2.43 kJ/mol
C -1.5606 -1.7053 -1.9147
C -1.5269 -0.7295 -1.0096
C -0.6384 0.4722 -1.1178
N 0.3329 0.5171 -0.0293
C 1.4748 -0.3647 -0.1655
C -0.0363 1.1532 1.1110
O -1.0906 1.7611 1.2162
C 0.9232 1.1257 2.2870
Cl 0.9028 -0.4730 3.0825
H -0.9403 -1.6667 -2.8014
H -2.2124 -2.5591 -1.8018
H -2.1506 -0.7764 -0.1247
H -1.2242 1.3864 -1.0643
H -0.0878 0.4525 -2.0590
H 1.9928 -0.1372 -1.0971
H 1.1577 -1.4082 -0.1869
H 2.1676 -0.2380 0.6570
H 1.9507 1.3409 2.0101
H 0.5658 1.8491 3.0085

19
C=CCN(C)C(=O)CCl conformer 4, 2.81 kJ/mol
C 0.8290 -0.6363 -2.0801
C 0.3564 0.6069 -2.0669
C -0.1646 1.3217 -0.8515
N -0.3420 0.4643 0.3048
C -1.5400 -0.3522 0.3201
C 0.6900 0.3625 1.1809
O 1.7051 1.0337 1.0899
C 0.5553 -0.6199 2.3317
Cl 0.6442 -2.3061 1.7476
H 1.2058 -1.0756 -2.9914
H 0.8655 -1.2397 -1.1824
H 0.3483 1.1900 -2.9807
H -1.1294 1.7792 -1.0805
H 0.5258 2.1169 -0.5743
H -1.6683 -0.8417 1.2779
H -1.5047 -1.1181 -0.4551
H -2.4043 0.2870 0.1418
H 1.4025 -0.4606 2.9862
H -0.3746 -0.5119 2.8820

O=C(O)OC[C@H]1CN[C@H]2NCO[C@H]2[C@@H]1CO:

1: O1-C2-O3-H17 0°; O1-C2-O4-C5 -1°; C2-O4-C5-C6 180°; O4-C5-C6-C7 67°; C13-C14-C15-O16 71°; hydrogen bond O16-H···O12 1.99 Å | 0.00
2: O1-C2-O3-H17 0°; O1-C2-O4-C5 1°; C2-O4-C5-C6 -179°; O4-C5-C6-C7 171°; C13-C14-C15-O16 -57°; hydrogen bond O16-H···N8 1.93 Å | 1.26
3: O1-C2-O3-H17 0°; O1-C2-O4-C5 0°; C2-O4-C5-C6 175°; O4-C5-C6-C7 -179°; C13-C14-C15-O16 70°; hydrogen bond O16-H···O12 1.97 Å | 7.00
4: O1-C2-O3-H17 -179°; O1-C2-O4-C5 0°; C2-O4-C5-C6 -178°; O4-C5-C6-C7 69°; C13-C14-C15-O16 72°; hydrogen bond O16-H···O12 2.00 Å | 7.56
5: O1-C2-O3-H17 0°; O1-C2-O4-C5 1°; C2-O4-C5-C6 81°; O4-C5-C6-C7 62°; C13-C14-C15-O16 61°; C5 on C6 axial; N10 on C9 equatorial; O12 on C13 axial; C15 on C14 axial | 15.72

O=C(O)OC[C@H]1CN[C@@H]2NCO[C@H]2[C@H]1CO:

1: O1-C2-O3-H17 179°; O1-C2-O4-C5 -3°; C2-O4-C5-C6 -81°; O4-C5-C6-C7 -177°; C13-C14-C15-O16 -66°; C5 on C6 equatorial; N10 on C9 equatorial; O12 on C13 equatorial; C15 on C14 axial; hydrogen bond O16-H···O12 1.95 Å | 0.00
2: O1-C2-O3-H17 0°; O1-C2-O4-C5 1°; C2-O4-C5-C6 82°; O4-C5-C6-C7 62°; C13-C14-C15-O16 -166°; C5 on C6 equatorial; N10 on C9 equatorial; O12 on C13 equatorial; C15 on C14 axial | 0.95
3: O1-C2-O3-H17 1°; O1-C2-O4-C5 0°; C2-O4-C5-C6 -178°; O4-C5-C6-C7 175°; C13-C14-C15-O16 72°; C5 on C6 equatorial; N10 on C9 equatorial; O12 on C13 equatorial; C15 on C14 axial | 1.84
4: O1-C2-O3-H17 0°; O1-C2-O4-C5 1°; C2-O4-C5-C6 -103°; O4-C5-C6-C7 67°; C13-C14-C15-O16 -162°; C5 on C6 equatorial; N10 on C9 equatorial; O12 on C13 equatorial; C15 on C14 axial | 3.64

F[SiH2]COC(F)(F)F:

1: F1-Si2-C3-O4 -180°; Si2-C3-O4-C5 -180°; C3-O4-C5-F6 -180° | 0.00
2: F1-Si2-C3-O4 155°; Si2-C3-O4-C5 65°; C3-O4-C5-F6 60° | 3.18

12
F[SiH2]COC(F)(F)F conformer 1, 0.00 kJ/mol
F -2.3866 1.7972 1.0244
Si -1.7778 0.3403 0.8448
C -0.1142 0.5608 0.0073
O 0.4199 -0.7708 -0.1500
C 1.6276 -0.8299 -0.7289
F 1.9851 -2.0967 -0.8125
F 1.6294 -0.3072 -1.9589
F 2.5594 -0.1721 -0.0320
H -1.6101 -0.2718 2.1681
H -2.6755 -0.4491 -0.0068
H -0.2199 1.0358 -0.9690
H 0.5629 1.1637 0.6136

12
F[SiH2]COC(F)(F)F conformer 2, 3.18 kJ/mol
F 2.8188 -0.7585 0.5391
Si 1.5545 -0.2941 -0.3122
C 0.1931 -0.0996 0.9855
O -0.8723 0.8163 0.6402
C -1.6129 0.4464 -0.4032
F -2.2155 -0.7333 -0.2249
F -2.5344 1.3612 -0.6195
F -0.8735 0.3203 -1.5263
H 1.2782 -1.3464 -1.2949
H 1.8536 0.9971 -0.9407
H -0.2357 -1.0557 1.2881
H 0.6462 0.3463 1.8688